## Vibrations, computed (gas phase, harmonic)

### O=C(O)ON[C@@]12CCNCCC[C@@H]1C[C@@H]2/C=N/O, C11H19N3O4

Vibrational wavenumbers, cm⁻¹: 40, 46, 54, 66, 89, 110, 128, 161, 175, 194, 235, 239, 264, 278, 291, 331, 342, 386, 392, 413, 437, 461, 482, 514, 532, 552, 571, 594, 657, 668, 700, 710, 775, 785, 843, 874, 888, 893, 908, 918, 954, 965, 982, 1001, 1028, 1039, 1061, 1067, 1072, 1083, 1104, 1126, 1138, 1165, 1175, 1203, 1210, 1215, 1236, 1247, 1252, 1275, 1283, 1295, 1322, 1324, 1333, 1355, 1358, 1382, 1390, 1399, 1404, 1420, 1433, 1458, 1473, 1493, 1495, 1499, 1501, 1510, 1513, 1515, 1693, 1810, 3016, 3021, 3026, 3029, 3033, 3039, 3054, 3066, 3071, 3074, 3085, 3088, 3097, 3114, 3128, 3426, 3559, 3817, 3845
Zero-point energy: 8.545 eV
Entropy at 298.15 K (vibrations below 60 cm^-1 counted as 60): 558.8 J/(mol K)
Rotational constants (GHz): 0.623, 0.288, 0.256

### O=C(O)ON[C@@]12CCNCCC[C@@H]1C[C@H]2/C=N/O, C11H19N3O4

Vibrational wavenumbers, cm⁻¹: 31, 50, 53, 56, 86, 118, 147, 163, 191, 210, 230, 245, 272, 274, 316, 350, 365, 383, 398, 403, 433, 470, 484, 495, 526, 532, 566, 650, 653, 713, 733, 771, 787, 798, 835, 848, 888, 891, 922, 938, 948, 963, 971, 983, 1012, 1029, 1039, 1053, 1066, 1089, 1122, 1131, 1159, 1173, 1188, 1208, 1215, 1227, 1231, 1257, 1261, 1278, 1282, 1289, 1299, 1306, 1319, 1338, 1364, 1386, 1391, 1396, 1408, 1420, 1433, 1452, 1474, 1479, 1486, 1488, 1500, 1505, 1512, 1532, 1692, 1817, 2962, 2991, 3012, 3020, 3047, 3050, 3060, 3062, 3066, 3072, 3073, 3074, 3097, 3128, 3147, 3394, 3563, 3816, 3846
Zero-point energy: 8.551 eV
Entropy at 298.15 K (vibrations below 60 cm^-1 counted as 60): 555.2 J/(mol K)
Rotational constants (GHz): 0.492, 0.334, 0.258

### O=C(O)ONc1ccnc(F)c1, C6H5FN2O3

Vibrational wavenumbers, cm⁻¹: 25, 48, 83, 188, 228, 236, 346, 368, 458, 465, 537, 552, 567, 582, 648, 710, 737, 746, 790, 817, 851, 877, 969, 986, 1006, 1021, 1097, 1132, 1199, 1209, 1272, 1318, 1358, 1424, 1460, 1508, 1528, 1642, 1659, 1835, 3191, 3209, 3245, 3490, 3813
Zero-point energy: 3.188 eV
Entropy at 298.15 K (vibrations below 60 cm^-1 counted as 60): 416.3 J/(mol K)
Rotational constants (GHz): 1.816, 0.562, 0.473

### O=C(O)Oc1nc(C(F)(F)F)no1, C4HF3N2O4

Vibrational wavenumbers, cm⁻¹: 23, 37, 72, 87, 149, 168, 303, 325, 385, 430, 456, 506, 559, 562, 603, 640, 716, 765, 774, 780, 854, 953, 978, 999, 1078, 1199, 1219, 1223, 1250, 1345, 1408, 1465, 1582, 1657, 1874, 3810
Zero-point energy: 1.936 eV
Entropy at 298.15 K (vibrations below 60 cm^-1 counted as 60): 437.4 J/(mol K)
Rotational constants (GHz): 2.285, 0.385, 0.375

### O=C(O)Oc1nnns1, C2HN3O3S

Vibrational wavenumbers, cm⁻¹: 74, 99, 172, 320, 371, 403, 559, 583, 600, 660, 686, 720, 766, 790, 926, 1008, 1114, 1219, 1259, 1320, 1421, 1502, 1836, 3808
Zero-point energy: 1.377 eV
Entropy at 298.15 K (vibrations below 60 cm^-1 counted as 60): 361.4 J/(mol K)
Rotational constants (GHz): 4.082, 1.013, 0.812

### O=C(O)S[C@@H](CC(=O)c1conn1)c1cccc(C(F)F)c1, C13H10F2N2O4S

Vibrational wavenumbers, cm⁻¹: 13, 18, 24, 40, 46, 59, 67, 76, 104, 122, 152, 171, 189, 210, 221, 242, 278, 312, 338, 404, 433, 452, 469, 505, 510, 515, 522, 535, 553, 558, 602, 637, 675, 697, 700, 713, 732, 735, 778, 823, 866, 892, 905, 936, 946, 957, 982, 997, 1002, 1018, 1063, 1096, 1102, 1117, 1134, 1137, 1155, 1189, 1190, 1207, 1219, 1270, 1291, 1308, 1336, 1345, 1349, 1361, 1392, 1401, 1407, 1446, 1462, 1479, 1529, 1599, 1642, 1661, 1749, 1771, 3055, 3086, 3100, 3118, 3183, 3189, 3202, 3214, 3293, 3764
Zero-point energy: 6.034 eV
Entropy at 298.15 K (vibrations below 60 cm^-1 counted as 60): 626.4 J/(mol K)
Rotational constants (GHz): 0.236, 0.193, 0.131